Reaction enthalpies from bond strengths (calculated, isolated molecules, 298.15 K, bond dissociation enthalpies in kcal/mol, machine-learned potential, ±0.6 kcal/mol):

CC(=O)CC=NCC(C)=O + O → CC(=O)CN=CCO + CC=O
Broken: C-C in CC(=O)CC=NCC(C)=O 71.5, O-H in O 118.6
Formed: C-O in CC(=O)CN=CCO 84.4, C-H in CC=O 89.1
ΔH = 190.1 - 173.5 = 16.6 kcal/mol

C#CCOC(=O)c1ccccc1 + S → C#CCS + O=C(O)c1ccccc1
Broken: C-O in C#CCOC(=O)c1ccccc1 74.6, S-H in S 90.9
Formed: C-S in C#CCS 61.5, O-H in O=C(O)c1ccccc1 109.5
ΔH = 165.5 - 171.0 = -5.5 kcal/mol

C=C(C=CP(C)C)c1ccc(C)cc1 + [H][H] → C=CC=CP(C)C + Cc1ccccc1
Broken: C-C in C=C(C=CP(C)C)c1ccc(C)cc1 104.9, H-H in [H][H] 104.1
Formed: C-H in C=CC=CP(C)C 100.4, C-H in Cc1ccccc1 112.9
ΔH = 209.0 - 213.3 = -4.3 kcal/mol